**Computed reaction thermochemistry (isolated molecules, 298.15 K, machine-learned potential, ±2 kJ/mol)**

reaction	reaction enthalpy (kJ/mol)	ΔG (kJ/mol)
C=CC=CC=C=O + methane, C → propene, C=CC + C=CC=C=O	37	29
C=CC=CC=C=O + ethylene, C=C → O=C=CC1C=CCCC1	-148	-90
C=CC=CC=C=O + hydrogen bromide, Br → O=C=CC=CCCBr	-51	-8
C=CC=CC=C=O + hydrogen, [H][H] → CCC=CC=C=O	-106	-72